# Calculated bond lengths and angles (gas phase, atoms numbered as in the SMILES, hydrogens last)

## CC(C)C/C=C/c1ccc([N+](=O)[O-])cc1

{"bond": "C1-C2", "length_angstrom": 1.523}
{"bond": "C2-C3", "length_angstrom": 1.523}
{"bond": "C2-C4", "length_angstrom": 1.534}
{"bond": "C4-C5", "length_angstrom": 1.493}
{"bond": "C5=C6", "length_angstrom": 1.338}
{"bond": "C6-C7", "length_angstrom": 1.467}
{"bond": "C7:C8", "length_angstrom": 1.399}
{"bond": "C8:C9", "length_angstrom": 1.387}
{"bond": "C9:C10", "length_angstrom": 1.385}
{"bond": "C10-N11", "length_angstrom": 1.465}
{"bond": "N11=O12", "length_angstrom": 1.223}
{"bond": "N11-O13", "length_angstrom": 1.223}
{"bond": "C10:C14", "length_angstrom": 1.388}
{"bond": "C14:C15", "length_angstrom": 1.384}
{"bond": "C15:C7", "length_angstrom": 1.401}

{"angle": "C1-C2-C3", "value_degrees": 110.8}
{"angle": "C1-C2-C4", "value_degrees": 110.2}
{"angle": "C3-C2-C4", "value_degrees": 111.2}
{"angle": "C2-C4-C5", "value_degrees": 113.1}
{"angle": "C4-C5-C6", "value_degrees": 124.6}
{"angle": "C5-C6-C7", "value_degrees": 125.9}
{"angle": "C6-C7-C8", "value_degrees": 118.9}
{"angle": "C6-C7-C15", "value_degrees": 122.7}
{"angle": "C8-C7-C15", "value_degrees": 118.4}
{"angle": "C7-C8-C9", "value_degrees": 121.4}
{"angle": "C8-C9-C10", "value_degrees": 118.4}
{"angle": "C9-C10-N11", "value_degrees": 119.0}
{"angle": "C9-C10-C14", "value_degrees": 122.0}
{"angle": "N11-C10-C14", "value_degrees": 118.9}

## CC(C)C/C=C\c1ccccc1

{"bond": "C1-C2", "length_angstrom": 1.522}
{"bond": "C2-C3", "length_angstrom": 1.523}
{"bond": "C2-C4", "length_angstrom": 1.532}
{"bond": "C4-C5", "length_angstrom": 1.497}
{"bond": "C5=C6", "length_angstrom": 1.340}
{"bond": "C6-C7", "length_angstrom": 1.472}
{"bond": "C7:C8", "length_angstrom": 1.398}
{"bond": "C8:C9", "length_angstrom": 1.390}
{"bond": "C9:C10", "length_angstrom": 1.390}
{"bond": "C10:C11", "length_angstrom": 1.391}
{"bond": "C11:C12", "length_angstrom": 1.389}
{"bond": "C12:C7", "length_angstrom": 1.399}

{"angle": "C1-C2-C3", "value_degrees": 110.7}
{"angle": "C1-C2-C4", "value_degrees": 110.3}
{"angle": "C3-C2-C4", "value_degrees": 110.9}
{"angle": "C2-C4-C5", "value_degrees": 112.3}
{"angle": "C4-C5-C6", "value_degrees": 128.1}
{"angle": "C5-C6-C7", "value_degrees": 127.3}
{"angle": "C6-C7-C8", "value_degrees": 122.6}
{"angle": "C6-C7-C12", "value_degrees": 119.1}
{"angle": "C8-C7-C12", "value_degrees": 118.3}
{"angle": "C7-C8-C9", "value_degrees": 120.8}
{"angle": "C8-C9-C10", "value_degrees": 120.3}
{"angle": "C9-C10-C11", "value_degrees": 119.5}
{"angle": "C10-C11-C12", "value_degrees": 120.1}
{"angle": "C11-C12-C7", "value_degrees": 121.0}

## CC(C)C/C=C/c1ccncc1

{"bond": "C1-C2", "length_angstrom": 1.523}
{"bond": "C2-C3", "length_angstrom": 1.523}
{"bond": "C2-C4", "length_angstrom": 1.534}
{"bond": "C4-C5", "length_angstrom": 1.493}
{"bond": "C5=C6", "length_angstrom": 1.337}
{"bond": "C6-C7", "length_angstrom": 1.466}
{"bond": "C7:C8", "length_angstrom": 1.398}
{"bond": "C8:C9", "length_angstrom": 1.386}
{"bond": "C9:N10", "length_angstrom": 1.338}
{"bond": "N10:C11", "length_angstrom": 1.334}
{"bond": "C11:C12", "length_angstrom": 1.389}
{"bond": "C12:C7", "length_angstrom": 1.395}

{"angle": "C1-C2-C3", "value_degrees": 110.8}
{"angle": "C1-C2-C4", "value_degrees": 111.2}
{"angle": "C3-C2-C4", "value_degrees": 110.2}
{"angle": "C2-C4-C5", "value_degrees": 113.1}
{"angle": "C4-C5-C6", "value_degrees": 124.5}
{"angle": "C5-C6-C7", "value_degrees": 126.1}
{"angle": "C6-C7-C8", "value_degrees": 123.9}
{"angle": "C6-C7-C12", "value_degrees": 119.7}
{"angle": "C8-C7-C12", "value_degrees": 116.5}
{"angle": "C7-C8-C9", "value_degrees": 119.4}
{"angle": "C8-C9-N10", "value_degrees": 124.2}
{"angle": "C9-N10-C11", "value_degrees": 116.2}
{"angle": "N10-C11-C12", "value_degrees": 123.9}
{"angle": "C11-C12-C7", "value_degrees": 119.8}

## C/C=C/C#N

{"bond": "C1-C2", "length_angstrom": 1.490}
{"bond": "C2=C3", "length_angstrom": 1.337}
{"bond": "C3-C4", "length_angstrom": 1.430}
{"bond": "C4#N5", "length_angstrom": 1.159}

{"angle": "C1-C2-C3", "value_degrees": 123.8}
{"angle": "C2-C3-C4", "value_degrees": 122.0}
{"angle": "C3-C4-N5", "value_degrees": 179.2}

## C/C=C/C(=O)O

{"bond": "C1-C2", "length_angstrom": 1.489}
{"bond": "C2=C3", "length_angstrom": 1.334}
{"bond": "C3-C4", "length_angstrom": 1.474}
{"bond": "C4=O5", "length_angstrom": 1.205}
{"bond": "C4-O6", "length_angstrom": 1.352}

{"angle": "C1-C2-C3", "value_degrees": 124.6}
{"angle": "C2-C3-C4", "value_degrees": 120.3}
{"angle": "C3-C4-O5", "value_degrees": 126.3}
{"angle": "C3-C4-O6", "value_degrees": 111.4}
{"angle": "O5-C4-O6", "value_degrees": 122.4}

## C/C=C\C(=O)O

{"bond": "C1-C2", "length_angstrom": 1.491}
{"bond": "C2=C3", "length_angstrom": 1.339}
{"bond": "C3-C4", "length_angstrom": 1.475}
{"bond": "C4=O5", "length_angstrom": 1.207}
{"bond": "C4-O6", "length_angstrom": 1.353}

{"angle": "C1-C2-C3", "value_degrees": 128.4}
{"angle": "C2-C3-C4", "value_degrees": 125.4}
{"angle": "C3-C4-O5", "value_degrees": 128.0}
{"angle": "C3-C4-O6", "value_degrees": 110.3}
{"angle": "O5-C4-O6", "value_degrees": 121.7}